Electron affinities of radicals (computed, gas phase, 298.15 K, machine-learned potential, ±2 kJ/mol):

radical: anion, electron affinity (kJ/mol)
[C]#CC1CCCCC1F: [C-]#CC1CCCCC1F, 306.9
[C]#CC1CCCCC1O: [C-]#CC1CCCCC1O, 314.9
C#CC1CCCCC1[O]: C#CC1CCCCC1[O-], 216.4
[C]#CC1CCCCC1S: [C-]#CC1CCCCC1S, 315.5
C#CC1CCCCC1[S]: C#CC1CCCCC1[S-], 223.7
C=CC1CCCCC1[NH]: C=CC1CCCCC1[NH-], 94.5